Computed reaction enthalpies from bond strengths (gas phase, 298.15 K, bond dissociation enthalpies in kJ/mol, ±2 kJ/mol)

N#Cc1ccc(-c2cc(C#N)n[nH]2)cc1 + C (methane) → CC#N (acetonitrile) + N#Cc1ccc(-c2ccn[nH]2)cc1; broken C-C in N#Cc1ccc(-c2cc(C#N)n[nH]2)cc1 571, C-H in C (methane) 438; formed C-C in CC#N (acetonitrile) 512, C-H in N#Cc1ccc(-c2ccn[nH]2)cc1 492; ΔH 1009 - 1004 = 5 kJ/mol

CSCC=NCC=O + S (hydrogen sulfide) → O=CCS + CSCC=N; broken C-N in CSCC=NCC=O 283, S-H in S (hydrogen sulfide) 380; formed C-S in O=CCS 281, N-H in CSCC=N 378; ΔH 663 - 659 = 4 kJ/mol